**Enthalpies of homolysis (calculated, gas phase, 298.15 K, ±0.6 kcal/mol)**

C=Cc1ccc2ccc(SC)nc2c1:

| bond | radicals formed | enthalpy of homolysis (kcal/mol) |
| --- | --- | --- |
| C-C | [CH]=C + CSc1ccc2cc[c]cc2n1 | 116.4 |
| C-H | C=Cc1[c]c2nc(SC)ccc2cc1 + [H] | 115.0 |
| C-H | C=Cc1ccc2c[c]c(SC)nc2c1 + [H] | 113.6 |
| C-H | C=Cc1c[c]c2ccc(SC)nc2c1 + [H] | 112.7 |
| C-H | C=Cc1[c]cc2ccc(SC)nc2c1 + [H] | 112.5 |
| C-H | C=Cc1ccc2[c]cc(SC)nc2c1 + [H] | 112.5 |
| C-H | [CH]=Cc1ccc2ccc(SC)nc2c1 + [H] | 110.9 |
| C-H | C=[C]c1ccc2ccc(SC)nc2c1 + [H] | 102.7 |
| C-H | [CH2]Sc1ccc2ccc(C=C)cc2n1 + [H] | 94.6 |
| C-S | C=Cc1ccc2cc[c]nc2c1 + C[S] | 84.7 |
| C-S | C=Cc1ccc2ccc([S])nc2c1 + [CH3] | 75.1 |

C=Cc1ccc2ccccc2n1:

| bond | radicals formed | enthalpy of homolysis (kcal/mol) |
| --- | --- | --- |
| C-H | C=Cc1ccc2ccc[c]c2n1 + [H] | 114.9 |
| C-H | C=Cc1ccc2c[c]ccc2n1 + [H] | 113.0 |
| C-H | C=Cc1ccc2[c]cccc2n1 + [H] | 112.8 |
| C-H | C=Cc1ccc2cc[c]cc2n1 + [H] | 112.7 |
| C-H | C=Cc1c[c]c2ccccc2n1 + [H] | 112.4 |
| C-H | C=Cc1[c]cc2ccccc2n1 + [H] | 112.1 |
| C-C | [CH]=C + [c]1ccc2ccccc2n1 | 111.3 |
| C-H | [CH]=Cc1ccc2ccccc2n1 + [H] | 110.6 |
| C-H | C=[C]c1ccc2ccccc2n1 + [H] | 105.3 |

CC(=O)Nc1ccc2ccc(Br)cc2n1:

| bond | radicals formed | enthalpy of homolysis (kcal/mol) |
| --- | --- | --- |
| C-H | CC(=O)Nc1ccc2ccc(Br)[c]c2n1 + [H] | 116.0 |
| C-H | CC(=O)Nc1ccc2c[c]c(Br)cc2n1 + [H] | 114.5 |
| C-H | CC(=O)Nc1[c]cc2ccc(Br)cc2n1 + [H] | 114.1 |
| C-H | CC(=O)Nc1ccc2[c]cc(Br)cc2n1 + [H] | 113.1 |
| C-H | CC(=O)Nc1c[c]c2ccc(Br)cc2n1 + [H] | 113.0 |
| C-N | CC([NH])=O + Brc1ccc2cc[c]nc2c1 | 110.6 |
| N-H | CC(=O)[N]c1ccc2ccc(Br)cc2n1 + [H] | 105.3 |
| C-H | [CH2]C(=O)Nc1ccc2ccc(Br)cc2n1 + [H] | 97.9 |
| C-C | [CH3] + O=[C]Nc1ccc2ccc(Br)cc2n1 | 88.8 |
| C-N | C[C]=O + [NH]c1ccc2ccc(Br)cc2n1 | 87.8 |
| C-Br | CC(=O)Nc1ccc2cc[c]cc2n1 + [Br] | 82.0 |

CC(=O)Nc1ccc2ccc(Br)nc2c1:

| bond | radicals formed | enthalpy of homolysis (kcal/mol) |
| --- | --- | --- |
| C-H | CC(=O)Nc1[c]c2nc(Br)ccc2cc1 + [H] | 115.8 |
| C-H | CC(=O)Nc1ccc2c[c]c(Br)nc2c1 + [H] | 114.7 |
| C-H | CC(=O)Nc1[c]cc2ccc(Br)nc2c1 + [H] | 113.4 |
| C-H | CC(=O)Nc1c[c]c2ccc(Br)nc2c1 + [H] | 113.1 |
| C-H | CC(=O)Nc1ccc2[c]cc(Br)nc2c1 + [H] | 112.8 |
| C-N | CC([NH])=O + Brc1ccc2cc[c]cc2n1 | 110.4 |
| C-H | [CH2]C(=O)Nc1ccc2ccc(Br)nc2c1 + [H] | 98.0 |
| N-H | CC(=O)[N]c1ccc2ccc(Br)nc2c1 + [H] | 97.0 |
| C-C | [CH3] + O=[C]Nc1ccc2ccc(Br)nc2c1 | 88.3 |
| C-N | C[C]=O + [NH]c1ccc2ccc(Br)nc2c1 | 83.1 |
| C-Br | CC(=O)Nc1ccc2cc[c]nc2c1 + [Br] | 77.2 |

CC(=O)Nc1ccc2ccc(C#N)nc2c1:

| bond | radicals formed | enthalpy of homolysis (kcal/mol) |
| --- | --- | --- |
| C-C | CC(=O)Nc1ccc2cc[c]nc2c1 + [C]#N | 125.1 |
| C-H | CC(=O)Nc1[c]c2nc(C#N)ccc2cc1 + [H] | 115.9 |
| C-H | CC(=O)Nc1ccc2c[c]c(C#N)nc2c1 + [H] | 114.9 |
| C-H | CC(=O)Nc1[c]cc2ccc(C#N)nc2c1 + [H] | 113.3 |
| C-H | CC(=O)Nc1c[c]c2ccc(C#N)nc2c1 + [H] | 113.3 |
| C-H | CC(=O)Nc1ccc2[c]cc(C#N)nc2c1 + [H] | 113.2 |
| C-N | CC([NH])=O + N#Cc1ccc2cc[c]cc2n1 | 110.6 |
| C-H | [CH2]C(=O)Nc1ccc2ccc(C#N)nc2c1 + [H] | 98.0 |
| N-H | CC(=O)[N]c1ccc2ccc(C#N)nc2c1 + [H] | 97.6 |
| C-C | [CH3] + N#Cc1ccc2ccc(N[C]=O)cc2n1 | 88.7 |
| C-N | C[C]=O + N#Cc1ccc2ccc([NH])cc2n1 | 83.4 |

CC(=O)Nc1ccc2ccc(C(=O)O)nc2c1:

| bond | radicals formed | enthalpy of homolysis (kcal/mol) |
| --- | --- | --- |
| C-H | CC(=O)Nc1ccc2c[c]c(C(=O)O)nc2c1 + [H] | 116.1 |
| C-H | CC(=O)Nc1[c]c2nc(C(=O)O)ccc2cc1 + [H] | 115.5 |
| C-H | CC(=O)Nc1c[c]c2ccc(C(=O)O)nc2c1 + [H] | 113.4 |
| C-H | CC(=O)Nc1[c]cc2ccc(C(=O)O)nc2c1 + [H] | 113.2 |
| C-H | CC(=O)Nc1ccc2[c]cc(C(=O)O)nc2c1 + [H] | 112.9 |
| C-O | CC(=O)Nc1ccc2ccc([C]=O)nc2c1 + [OH] | 112.7 |
| O-H | CC(=O)Nc1ccc2ccc(C([O])=O)nc2c1 + [H] | 112.7 |
| C-N | CC([NH])=O + O=C(O)c1ccc2cc[c]cc2n1 | 110.4 |
| C-C | CC(=O)Nc1ccc2cc[c]nc2c1 + O=[C]O | 101.7 |
| C-H | [CH2]C(=O)Nc1ccc2ccc(C(=O)O)nc2c1 + [H] | 98.0 |
| N-H | CC(=O)[N]c1ccc2ccc(C(=O)O)nc2c1 + [H] | 97.2 |
| C-C | [CH3] + O=[C]Nc1ccc2ccc(C(=O)O)nc2c1 | 88.6 |
| C-N | C[C]=O + [NH]c1ccc2ccc(C(=O)O)nc2c1 | 83.3 |